# Electron affinities of radicals, computed (gas phase, 298.15 K, machine-learned potential, ±0.5 kcal/mol)

radical: anion | electron affinity (kcal/mol)
[CH2]C(=O)NCOC(=O)C(O)C(F)(F)F: [CH2-]C(=O)NCOC(=O)C(O)C(F)(F)F | 49.4
CC(=O)[N]COC(=O)C(O)C(F)(F)F: CC(=O)[N-]COC(=O)C(O)C(F)(F)F | 85.3
CC(=O)NCOC(=O)[C](O)C(F)(F)F: CC(=O)NCOC(=O)[C-](O)C(F)(F)F | 58.0
CC(=O)NCOC(=O)C([O])C(F)(F)F: CC(=O)NCOC(=O)C([O-])C(F)(F)F | 74.5
[CH2]C(=O)NCOC(=O)C(O)C=O: [CH2-]C(=O)NCOC(=O)C(O)C=O | 47.9
CC(=O)[N]COC(=O)C(O)C=O: CC(=O)[N-]COC(=O)C(O)C=O | 78.6
CC(=O)NCOC(=O)[C](O)C=O: CC(=O)NCOC(=O)[C-](O)C=O | 60.4
CC(=O)NCOC(=O)C([O])C=O: CC(=O)NCOC(=O)C([O-])C=O | 79.6
[CH2]C(=O)NCOC(=O)C(O)CN: [CH2-]C(=O)NCOC(=O)C(O)CN | 51.2
CC(=O)[N]COC(=O)C(O)CN: CC(=O)[N-]COC(=O)C(O)CN | 80.3
CC(=O)NCOC(=O)[C](O)CN: CC(=O)NCOC(=O)[C-](O)CN | 42.0
CC(=O)NCOC(=O)C([O])CN: CC(=O)NCOC(=O)C([O-])CN | 65.0
[CH2]C(=O)NCOC(=O)C(O)CO: [CH2-]C(=O)NCOC(=O)C(O)CO | 48.2
CC(=O)[N]COC(=O)C(O)CO: CC(=O)[N-]COC(=O)C(O)CO | 78.6
CC(=O)NCOC(=O)[C](O)CO: CC(=O)NCOC(=O)[C-](O)CO | 44.4
CC(=O)NCOC(=O)C([O])CO: CC(=O)NCOC(=O)C([O-])CO | 70.6
CC(=O)NCOC(=O)C(O)C[O]: CC(=O)NCOC(=O)C(O)C[O-] | 75.3
[CH2]C(=O)NCOC(=O)C(O)Cc1ccccc1: [CH2-]C(=O)NCOC(=O)C(O)Cc1ccccc1 | 47.6
CC(=O)[N]COC(=O)C(O)Cc1ccccc1: CC(=O)[N-]COC(=O)C(O)Cc1ccccc1 | 80.5
CC(=O)NCOC(=O)[C](O)Cc1ccccc1: CC(=O)NCOC(=O)[C-](O)Cc1ccccc1 | 39.8
CC(=O)NCOC(=O)C([O])Cc1ccccc1: CC(=O)NCOC(=O)C([O-])Cc1ccccc1 | 66.0
[CH2]C(=O)NCOC(=O)C(O)Cl: [CH2-]C(=O)NCOC(=O)C(O)Cl | 48.7
CC(=O)[N]COC(=O)C(O)Cl: CC(=O)[N-]COC(=O)C(O)Cl | 80.2
CC(=O)NCOC(=O)[C](O)Cl: CC(=O)NCOC(=O)[C-](O)Cl | 43.9
[CH2]C(=O)NCOC(=O)C(O)N(C)C: [CH2-]C(=O)NCOC(=O)C(O)N(C)C | 46.7
CC(=O)[N]COC(=O)C(O)N(C)C: CC(=O)[N-]COC(=O)C(O)N(C)C | 76.1
CC(=O)NCOC(=O)[C](O)N(C)C: CC(=O)NCOC(=O)[C-](O)N(C)C | 29.8
[CH2]C(=O)NCOC(=O)C(O)O: [CH2-]C(=O)NCOC(=O)C(O)O | 47.0
CC(=O)[N]COC(=O)C(O)O: CC(=O)[N-]COC(=O)C(O)O | 85.1
CC(=O)NCOC(=O)[C](O)O: CC(=O)NCOC(=O)[C-](O)O | 32.2
CC(=O)NCOC(=O)C([O])O: CC(=O)NCOC(=O)C([O-])O | 76.6
[CH2]C(=O)NCOC(=O)C(O)S: [CH2-]C(=O)NCOC(=O)C(O)S | 48.9
CC(=O)[N]COC(=O)C(O)S: CC(=O)[N-]COC(=O)C(O)S | 77.8
CC(=O)NCOC(=O)[C](O)S: CC(=O)NCOC(=O)[C-](O)S | 45.0
CC(=O)NCOC(=O)C(O)[S]: CC(=O)NCOC(=O)C(O)[S-] | 72.0
[CH2]C(=O)NCOC(=O)C(O)S(C)(=O)=O: [CH2-]C(=O)NCOC(=O)C(O)S(C)(=O)=O | 55.4
CC(=O)[N]COC(=O)C(O)S(C)(=O)=O: CC(=O)[N-]COC(=O)C(O)S(C)(=O)=O | 83.5
CC(=O)NCOC(=O)[C](O)S(C)(=O)=O: CC(=O)NCOC(=O)[C-](O)S(C)(=O)=O | 63.0
[CH2]S(=O)(=O)C(O)C(=O)OCNC(C)=O: [CH2-]S(=O)(=O)C(O)C(=O)OCNC(C)=O | 73.0
CC(=O)[N]COC(=O)C(O)[N+](=O)[O-]: CC(=O)[N-]COC(=O)C(O)[N+](=O)[O-] | 88.8
[CH2]C(=O)OC(O)C(=O)OCBr: [CH2-]C(=O)OC(O)C(=O)OCBr | 59.8
CC(=O)O[C](O)C(=O)OCBr: CC(=O)O[C-](O)C(=O)OCBr | 45.7